Enthalpies of isomers of C7H10O4, calculated (gas phase, 298.15 K, ±0.5 kcal/mol)

{"isomer": "C=CCCC(=O)OOC(C)=O", "relative_enthalpy_kcal_per_mol": 62.2}
{"isomer": "COC(=O)C/C(O)=C/[C@@H]1CO1", "relative_enthalpy_kcal_per_mol": 40.6}
{"isomer": "CC(=O)OC/C=C/C(=O)CO", "relative_enthalpy_kcal_per_mol": 17.6}
{"isomer": "CC(=O)OC/C=C\\CC(=O)O", "relative_enthalpy_kcal_per_mol": 0.0}